**Computed conformers of Cc1ccc(C[C@H](C(=O)O)C(C)(C)C)cc1 (isolated molecules, atoms numbered as in the SMILES, hydrogens last, ±0.1 kcal/mol)**

| conformer | shape | relative energy (kcal/mol) |
| --- | --- | --- |
| 1 | C4-C5-C6-C7 -79°; C5-C6-C7-C8 -65°; C6-C7-C8-O9 -51°; C7-C8-O10-H25 -180°; C6-C7-C11-C12 -71° | 0.00 |
| 2 | C4-C5-C6-C7 -73°; C5-C6-C7-C8 -61°; C6-C7-C8-O9 129°; C7-C8-O10-H25 180°; C6-C7-C11-C12 49° | 1.39 |
| 3 | C4-C5-C6-C7 -118°; C5-C6-C7-C8 -170°; C6-C7-C8-O9 -55°; C7-C8-O10-H25 -180°; C6-C7-C11-C12 165° | 2.13 |